**Electron affinities of radicals (computed, isolated molecules, 298.15 K, ±2 kJ/mol)**

radical: anion; electron affinity (kJ/mol)
[O]B(OCCl)n1ncnn1: [O-]B(OCCl)n1ncnn1; 441.2
[O]C#Cc1nsc(CCl)n1: [O-]C#Cc1nsc(CCl)n1; 288.9
[O]C(=CCl)c1nccs1: [O-]C(=CCl)c1nccs1; 240.6
[O]C(=Cc1nncs1)OC1CNc2ccccc21: [O-]C(=Cc1nncs1)OC1CNc2ccccc21; 253.7
OC(=Cc1nncs1)OC1C[N]c2ccccc21: OC(=Cc1nncs1)OC1C[N-]c2ccccc21; 185.6
OC(Br)OC1=CN=C[N]1: OC(Br)Oc1cnc[n-]1; 326.8
[O]C(C1CCCC1)C1CCCOC1: [O-]C(C1CCCC1)C1CCCOC1; 219.3
[O]C(C1CCCC1)C1CCSc2ccccc21: [O-]C(C1CCCC1)C1CCSc2ccccc21; 245.1
[O]C(C1CCCCC1)C1CCCNC1: [O-]C(C1CCCCC1)C1CCCNC1; 209.7
OC(C[S])c1cnsn1: OC(C[S-])c1cnsn1; 275.5
[O]C(Cc1cccc2c1CC2)C(F)F: [O-]C(Cc1cccc2c1CC2)C(F)F; 263.2